# Bonds broken and formed (computed, gas phase, 298.15 K, bond dissociation enthalpies in kJ/mol, machine-learned potential, ±2 kJ/mol)

c1ccc(Cc2ccno2)cc1 + Br -> Brc1cc(Cc2ccccc2)on1 + [H][H]
Broken: C-H in c1ccc(Cc2ccno2)cc1 487.8, Br-H in Br 364.7
Formed: C-Br in Brc1cc(Cc2ccccc2)on1 348.0, H-H in [H][H] 435.4
ΔH = 852.5 - 783.4 = 69.1 kJ/mol

N#CCC(=O)c1ccccc1 + OO -> N#CC(O)C(=O)c1ccccc1 + O
Broken: C-H in N#CCC(=O)c1ccccc1 379.1, O-O in OO 209.5
Formed: C-O in N#CC(O)C(=O)c1ccccc1 350.7, H-O in O 496.4
ΔH = 588.6 - 847.1 = -258.5 kJ/mol

N#Cc1ccc(CO)s1 + N -> N#Cc1ccc(N)s1 + CO
Broken: C-C in N#Cc1ccc(CO)s1 436.6, N-H in N 448.6
Formed: C-N in N#Cc1ccc(N)s1 445.9, C-H in CO 401.6
ΔH = 885.2 - 847.5 = 37.7 kJ/mol

CC(C)COC(=O)C(N)Cl + O -> NO + CC(C)COC(=O)CCl
Broken: N-C in CC(C)COC(=O)C(N)Cl 351.6, O-H in O 496.4
Formed: N-O in NO 265.9, C-H in CC(C)COC(=O)CCl 383.4
ΔH = 848.0 - 649.3 = 198.7 kJ/mol